**Computed geometry of CCN([C@@H]1[C@@H](NC)[C@H](C)[C@@H](C(F)F)O[C@H]1N)[C@H](C)O, C12H25F2N3O2 (isolated molecules, Å, at the energy minimum)**

Rotational constants (GHz): 0.573, 0.240, 0.207

44
CCN([C@@H]1[C@@H](NC)[C@H](C)[C@@H](C(F)F)O[C@H]1N)[C@H](C)O C12H25F2N3O2
H -3.1853 0.3249 0.4876
N -0.2795 -0.6625 1.4681
H 0.0308 2.5251 -1.6551
C -1.1101 2.1602 -3.3951
H 3.4170 -1.9150 -0.3482
H 2.1814 1.4242 -2.6553
N 1.4895 -1.1869 -0.6764
C -0.5501 1.6868 -2.0661
C 0.1493 0.3101 2.4537
H 2.1116 -0.3020 -3.0448
H 0.1124 -3.3703 1.7083
H 0.6684 1.0982 1.8964
H -0.9082 -3.0617 0.3035
F -0.1686 2.8537 -4.0878
C 0.3190 0.4378 -2.1338
H 1.3797 0.4722 4.1947
C -0.5800 -0.1521 0.1366
H -1.9752 2.8042 -3.2475
C 2.9118 -0.9561 -0.4483
H 1.2724 0.8672 -0.2548
H 1.2522 0.8640 -4.0450
H -1.6039 -3.7948 1.7466
H -1.6555 1.0098 2.5882
H -2.2430 -1.4184 1.7332
H -1.1830 -0.9139 -0.3693
N -2.6012 1.0709 0.8445
H 0.6746 -1.1270 3.9726
H -1.1352 -1.7049 3.0428
H -3.1209 1.9334 0.7407
C 1.5392 0.6219 -3.0249
C -0.8830 -3.0574 1.3938
H -0.2953 -0.3689 -2.5406
H -0.7891 1.9740 0.4966
C -1.2046 -1.6835 1.9576
H 3.1076 -0.3631 0.4553
O -1.7028 1.4688 -1.2666
O -0.9167 0.8738 3.2018
F -1.4900 1.1158 -4.1712
H 3.3564 -0.4317 -1.2909
H 2.0241 -0.6139 2.9456
C 1.1208 -0.2808 3.4533
C 0.6984 0.0362 -0.7014
H 1.1528 -1.7199 0.1173
C -1.3881 1.1516 0.0846